Geometry (computed, gas phase, Å, at the energy minimum):

CC(C)COC(=O)[C@@H](N)CO, C7H15NO3:

26
C7H15NO3
H 0.2098 -2.4921 1.1761
H 1.0601 -0.4270 2.1702
O 1.2512 -1.2180 -1.5224
H 0.1566 1.0384 -1.5684
H -1.8224 3.0271 0.9174
N 2.0397 -3.1075 0.3854
C 1.7631 -1.1697 1.8007
H -3.0076 3.0694 -1.3400
C 0.7010 -1.1972 -0.4497
H 2.6149 -0.6477 1.3466
H -0.2788 2.9468 0.0689
O 2.1739 -1.9575 2.8894
H -1.1517 -0.0669 -1.9987
H -1.4787 2.9297 -2.2029
C 1.1044 -2.0520 0.7362
H 2.6513 -2.7711 -0.3496
C -1.7247 1.4926 -0.6044
O -0.3125 -0.3820 -0.1395
C -0.7233 0.5193 -1.1858
H -2.5415 0.9109 -0.1697
H 1.5515 -3.9041 0.0021
H -2.7667 1.7585 -2.4956
H -0.6826 1.7311 1.2850
C -1.0903 2.3464 0.4851
H 2.5821 -2.7367 2.4920
C -2.2791 2.3594 -1.7283

Rotational constants (GHz): 2.105, 0.502, 0.426

CC(C)COC(=O)[C@@H](N)Cc1ccccc1, C13H19NO2:

35
C13H19NO2
C -1.5544 1.4135 -2.4870
H -1.5142 2.7806 -0.8322
C -0.0673 -1.0468 2.2913
C -0.9634 2.0393 -1.3950
H 2.9224 1.2352 -0.7869
C 0.3379 1.7176 -1.0250
O 2.0285 0.4420 1.5990
H -0.4916 -2.0068 2.5833
H 3.5376 -0.9749 -0.0847
H 1.0344 -0.5700 -3.4165
H -2.4325 -0.6905 3.6070
O 0.7371 -1.3416 1.1338
C -1.9608 0.2234 3.2403
H 2.1210 -2.8223 -0.5011
H -1.2818 -0.0130 -4.0681
H -1.3220 0.6164 4.0313
C 1.0703 0.7686 -1.7416
H -2.5654 1.6639 -2.7763
C 2.5001 -0.8297 -0.3919
C -1.1686 -0.0539 1.9690
H 1.0927 -1.9215 -1.3605
C 2.4657 0.3996 -1.3145
C 0.4700 0.1538 -2.8426
C -0.8335 0.4704 -3.2114
H -2.5511 -1.5022 1.1569
H 0.5778 -0.6715 3.0831
H -2.8525 0.1558 0.6310
H -0.6904 0.8721 1.6416
H -2.7499 0.9496 3.0504
C -2.0701 -0.5687 0.8557
H -1.5107 -0.7491 -0.0611
H 0.7968 2.2054 -0.1745
C 1.7431 -0.4923 0.8906
H 3.0756 0.1627 -2.1853
N 2.0692 -2.0151 -1.1079

Rotational constants (GHz): 0.645, 0.478, 0.341